Bonds broken and formed, calculated (isolated molecules, 298.15 K, bond dissociation enthalpies in kJ/mol, ±1.7 kJ/mol)

C=CN + hydrogen, [H][H] → ammonia, N + ethylene, C=C: ΔH -48.0 kJ/mol
  broken: N-C in C=CN 427.3, H-H in hydrogen, [H][H] 435.4
  formed: N-H in ammonia, N 448.6, C-H in ethylene, C=C 462.1

C=CN[N+](=O)[O-] + hydrogen bromide, Br → O=[N+]([O-])NC=CBr + hydrogen, [H][H]: ΔH 57.8 kJ/mol
  broken: C-H in C=CN[N+](=O)[O-] 474.0, Br-H in hydrogen bromide, Br 364.7
  formed: C-Br in O=[N+]([O-])NC=CBr 345.5, H-H in hydrogen, [H][H] 435.4